Bonds broken and formed (computed, gas phase, 298.15 K, bond dissociation enthalpies in kcal/mol, from a machine-learned potential, ±0.6 kcal/mol)

C=Cc1cc(C(=O)OC)cc(C2CC2)c1 + hydrogen bromide, Br -> bromomethane, CBr + C=Cc1cc(C(=O)O)cc(C2CC2)c1
Broken: C-O in C=Cc1cc(C(=O)OC)cc(C2CC2)c1 87.3, Br-H in hydrogen bromide, Br 87.2
Formed: C-Br in bromomethane, CBr 70.2, O-H in C=Cc1cc(C(=O)O)cc(C2CC2)c1 109.2
ΔH = 174.5 - 179.4 = -4.9 kcal/mol

CN(Cc1ccncc1)N=O + hydrogen bromide, Br -> CN(CBr)N=O + pyridine, c1ccncc1
Broken: C-C in CN(Cc1ccncc1)N=O 91.4, Br-H in hydrogen bromide, Br 87.2
Formed: C-Br in CN(CBr)N=O 59.5, C-H in pyridine, c1ccncc1 111.9
ΔH = 178.6 - 171.4 = 7.2 kcal/mol

CCC(=O)Nc1cccc(C=O)c1 + chlorine, ClCl -> chloromethane, CCl + O=Cc1cccc(NC(=O)CCl)c1
Broken: C-C in CCC(=O)Nc1cccc(C=O)c1 86.6, Cl-Cl in chlorine, ClCl 57.8
Formed: C-Cl in chloromethane, CCl 83.6, C-Cl in O=Cc1cccc(NC(=O)CCl)c1 79.9
ΔH = 144.4 - 163.5 = -19.1 kcal/mol

C=CC(NC(=O)c1ccccc1)[N+](=O)[O-] + methane, C -> CC(NC(=O)c1ccccc1)[N+](=O)[O-] + ethylene, C=C
Broken: C-C in C=CC(NC(=O)c1ccccc1)[N+](=O)[O-] 88.3, C-H in methane, C 104.7
Formed: C-C in CC(NC(=O)c1ccccc1)[N+](=O)[O-] 79.8, C-H in ethylene, C=C 110.5
ΔH = 193.0 - 190.3 = 2.7 kcal/mol